Bonds broken and formed (computed, gas phase, 298.15 K, bond dissociation enthalpies in kcal/mol, from a machine-learned potential, ±0.5 kcal/mol)

CC(=O)Oc1ccc2ccc(C(N)=O)cc2n1 + hydrogen peroxide, OO → peracetic acid, CC(=O)OO + NC(=O)c1ccc2ccc(O)nc2c1: ΔH -12.9 kcal/mol
  broken: O-C in CC(=O)Oc1ccc2ccc(C(N)=O)cc2n1 98.0, O-O in hydrogen peroxide, OO 50.1
  formed: O-O in peracetic acid, CC(=O)OO 45.8, C-O in NC(=O)c1ccc2ccc(O)nc2c1 115.2

COOC(=O)CBr + ammonia, N → COOC(=O)CN + hydrogen bromide, Br: ΔH 0.4 kcal/mol
  broken: C-Br in COOC(=O)CBr 62.8, N-H in ammonia, N 107.2
  formed: C-N in COOC(=O)CN 82.4, Br-H in hydrogen bromide, Br 87.2

CC(=O)OCO + hydrogen fluoride, F → OCF + acetic acid, CC(=O)O: ΔH 3.1 kcal/mol
  broken: C-O in CC(=O)OCO 92.7, F-H in hydrogen fluoride, F 136.3
  formed: C-F in OCF 116.6, O-H in acetic acid, CC(=O)O 109.3

CCCC(=O)NCC1CC1 + ammonia, N → CCCC(=O)NCN + cyclopropane, C1CC1: ΔH 8.4 kcal/mol
  broken: C-C in CCCC(=O)NCC1CC1 92.8, N-H in ammonia, N 107.2
  formed: C-N in CCCC(=O)NCN 82.9, C-H in cyclopropane, C1CC1 108.7

COC(O)([SiH3])CC#N + chlorine, ClCl → hydrogen chloride, Cl + N#CCC(O)([SiH3])OCCl: ΔH -29.5 kcal/mol
  broken: H-C in COC(O)([SiH3])CC#N 96.5, Cl-Cl in chlorine, ClCl 57.8
  formed: H-Cl in hydrogen chloride, Cl 103.0, C-Cl in N#CCC(O)([SiH3])OCCl 80.8